**Computed effects of one substituent (gas phase, 298.15 K, ±0.02 eV)**

Bond dissociation enthalpy:

substituent: molecule, product, bond dissociation enthalpy (eV)
silyl: CC(O)(O)[SiH3], [CH2]C(O)(O)[SiH3] + [H], 4.392
methylsulfinyl: CS(=O)C(C)(O)O, [CH2]C(O)(O)S(C)=O + [H], 4.402
bromo: CC(O)(O)Br, [CH2]C(O)(O)Br + [H], 4.409
dihydroxyboryl: CC(O)(O)B(O)O, [CH2]C(O)(O)B(O)O + [H], 4.426
tert-butyl: CC(C)(C)C(C)(O)O, [CH2]C(O)(O)C(C)(C)C + [H], 4.447
acetyl: CC(=O)C(C)(O)O, [CH2]C(O)(O)C(C)=O + [H], 4.462
amino: CC(N)(O)O, [CH2]C(N)(O)O + [H], 4.472
phenyl: CC(O)(O)c1ccccc1, [CH2]C(O)(O)c1ccccc1 + [H], 4.476
methylsulfonyl: CC(O)(O)S(C)(=O)=O, [CH2]C(O)(O)S(C)(=O)=O + [H], 4.479
4-nitrophenyl: CC(O)(O)c1ccc([N+](=O)[O-])cc1, [CH2]C(O)(O)c1ccc([N+](=O)[O-])cc1 + [H], 4.480
carboxy: CC(O)(O)C(=O)O, [CH2]C(O)(O)C(=O)O + [H], 4.480
2-hydroxyethyl: CC(O)(O)CCO, [CH2]C(O)(O)CCO + [H], 4.483
chloro: CC(O)(O)Cl, [CH2]C(O)(O)Cl + [H], 4.495
methoxymethyl: COCC(C)(O)O, [CH2]C(O)(O)COC + [H], 4.495
methoxy: COC(C)(O)O, [CH2]C(O)(O)OC + [H], 4.512
hydroxy: CC(O)(O)O, [CH2]C(O)(O)O + [H], 4.517
nitro: CC(O)(O)[N+](=O)[O-], [CH2]C(O)(O)[N+](=O)[O-] + [H], 4.534
fluoro: CC(O)(O)F, [CH2]C(O)(O)F + [H], 4.557
trifluoromethoxy: CC(O)(O)OC(F)(F)F, [CH2]C(O)(O)OC(F)(F)F + [H], 4.564
acetoxy: CC(=O)OC(C)(O)O, [CH2]C(O)(O)OC(C)=O + [H], 4.572

carbamoyl: Cc1ccc(C(N)=O)s1, Cc1c[c]c(C(N)=O)s1 + [H], 4.952
acetyl: CC(=O)c1ccc(C)s1, CC(=O)c1[c]cc(C)s1 + [H], 4.986
isopropyl: Cc1ccc(C(C)C)s1, Cc1c[c]c(C(C)C)s1 + [H], 4.987
ethyl: CCc1ccc(C)s1, CCc1[c]cc(C)s1 + [H], 4.988
cyclopropyl: Cc1ccc(C2CC2)s1, Cc1c[c]c(C2CC2)s1 + [H], 4.989
methyl: Cc1ccc(C)s1, Cc1[c]cc(C)s1 + [H], 4.990
benzyl: Cc1ccc(Cc2ccccc2)s1, Cc1c[c]c(Cc2ccccc2)s1 + [H], 4.991
hydroxymethyl: Cc1ccc(CO)s1, Cc1c[c]c(CO)s1 + [H], 4.995
H: Cc1cccs1 (2-methylthiophene), Cc1c[c]cs1 + [H], 4.997
dimethylamino: Cc1ccc(N(C)C)s1, Cc1c[c]c(N(C)C)s1 + [H], 5.005
amino: Cc1ccc(N)s1, Cc1c[c]c(N)s1 + [H], 5.021
methylthio: CSc1ccc(C)s1, CSc1[c]cc(C)s1 + [H], 5.023
acetamido: CC(=O)Nc1ccc(C)s1, CC(=O)Nc1[c]cc(C)s1 + [H], 5.026
methoxy: COc1ccc(C)s1, COc1[c]cc(C)s1 + [H], 5.032
hydroxy: Cc1ccc(O)s1, Cc1c[c]c(O)s1 + [H], 5.039
carboxy: Cc1ccc(C(=O)O)s1, Cc1c[c]c(C(=O)O)s1 + [H], 5.053
trifluoromethyl: Cc1ccc(C(F)(F)F)s1, Cc1c[c]c(C(F)(F)F)s1 + [H], 5.064
methylsulfonyl: Cc1ccc(S(C)(=O)=O)s1, Cc1c[c]c(S(C)(=O)=O)s1 + [H], 5.081
fluoro: Cc1ccc(F)s1, Cc1c[c]c(F)s1 + [H], 5.099
nitro: Cc1ccc([N+](=O)[O-])s1, Cc1c[c]c([N+](=O)[O-])s1 + [H], 5.126

Loss of hydrogen from the alcohol:

substituent: molecule, product, reaction enthalpy (eV)
amino: C#CCCC(N)O, C#CCCC(N)=O + [H][H], 0.064
hydroxy: C#CCCC(O)O, C#CCCC(=O)O + [H][H], 0.103
phenoxy: C#CCCC(O)Oc1ccccc1, C#CCCC(=O)Oc1ccccc1 + [H][H], 0.287
ethyl: C#CCCC(O)CC, C#CCCC(=O)CC + [H][H], 0.591
aminomethyl: C#CCCC(O)CN, C#CCCC(=O)CN + [H][H], 0.700
H: C#CCCCO, C#CCCC=O + [H][H], 0.742
fluoromethyl: C#CCCC(O)CF, C#CCCC(=O)CF + [H][H], 0.769
carboxymethyl: C#CCCC(O)CC(=O)O, C#CCCC(=O)CC(=O)O + [H][H], 0.818
methylsulfonyl: C#CCCC(O)S(C)(=O)=O, C#CCCC(=O)S(C)(=O)=O + [H][H], 0.948